## Conformers, calculated (gas phase, atoms numbered as in the SMILES, hydrogens last, from a machine-learned potential, ±0.4 kJ/mol)

### O=[N+]([O-])c1n[nH]nc1/C=C\OC(F)(F)F

conformer: shape, energy above the lowest (kJ/mol)
1: O1-N2-C4-N5 -178°; N7-C8-C9-C10 1°; C9-C10-O11-C12 178°; C10-O11-C12-F13 60°, 0.0
2: O1-N2-C4-N5 144°; N7-C8-C9-C10 143°; C9-C10-O11-C12 172°; C10-O11-C12-F13 -179°, 4.7

### O=[N+]([O-])c1nc(C#C[C@@]23CCCN[C@@H]2CCC3)n[nH]1

1: O1-N2-C4-N5 0°; C8 on C9 equatorial; C17 on C9 axial; C15 on C14 equatorial, 0.0
2: O1-N2-C4-N5 -180°; C8 on C9 equatorial; C17 on C9 axial; C15 on C14 equatorial, 4.6
3: O1-N2-C4-N5 -180°, 14.2
4: O1-N2-C4-N5 180°, 15.9
5: O1-N2-C4-N5 0°, 19.4

### O=[N+]([O-])c1nc(/C=N/O)ns1

1: O1-N2-C4-N5 1°; N5-C6-C7-N8 0°; C7-N8-O9-H13 180°, 0.0
2: O1-N2-C4-N5 180°; N5-C6-C7-N8 -179°; C7-N8-O9-H13 180°, 2.9

### O=[N+]([O-])c1nc(/C=N/c2ccccn2)ccc1S(=O)(=O)CF

1: O1-N2-C4-N5 118°; N5-C6-C7-N8 178°; C7-N8-C9-C10 165°; C16-C17-S18-O19 13°; C17-S18-C21-F22 60°, 0.0
2: O1-N2-C4-N5 62°; N5-C6-C7-N8 177°; C7-N8-C9-C10 170°; C16-C17-S18-O19 -147°; C17-S18-C21-F22 -60°, 0.1
3: O1-N2-C4-N5 118°; N5-C6-C7-N8 180°; C7-N8-C9-C10 168°; C16-C17-S18-O19 11°; C17-S18-C21-F22 173°, 14.1

### O=[N+]([O-])c1nc(/C=N\c2ccccn2)ccc1S(=O)(=O)CF

1: O1-N2-C4-N5 59°; N5-C6-C7-N8 148°; C7-N8-C9-C10 132°; C16-C17-S18-O19 -145°; C17-S18-C21-F22 -60°, 0.0
2: O1-N2-C4-N5 60°; N5-C6-C7-N8 -36°; C7-N8-C9-C10 130°; C16-C17-S18-O19 -13°; C17-S18-C21-F22 -60°, 0.5
3: O1-N2-C4-N5 117°; N5-C6-C7-N8 -37°; C7-N8-C9-C10 129°; C16-C17-S18-O19 13°; C17-S18-C21-F22 60°, 0.8
4: O1-N2-C4-N5 -116°; N5-C6-C7-N8 -154°; C7-N8-C9-C10 -127°; C16-C17-S18-O19 -15°; C17-S18-C21-F22 -60°, 1.2
5: O1-N2-C4-N5 -61°; N5-C6-C7-N8 147°; C7-N8-C9-C10 133°; C16-C17-S18-O19 14°; C17-S18-C21-F22 60°, 1.2

### O=[N+]([O-])c1nc(CSB(O)OC[C@@H](O)C(F)(F)F)no1

1: O1-N2-C4-N5 176°; N5-C6-C7-S8 49°; C6-C7-S8-B9 68°; C7-S8-B9-O10 -177°; S8-B9-O10-H23 0°; hydrogen bond O14-H···O10 1.92 Å, 0.0
2: O1-N2-C4-N5 -3°; N5-C6-C7-S8 62°; C6-C7-S8-B9 -88°; C7-S8-B9-O10 172°; S8-B9-O10-H23 -6°, 5.0
3: O1-N2-C4-N5 179°; N5-C6-C7-S8 63°; C6-C7-S8-B9 -86°; C7-S8-B9-O10 171°; S8-B9-O10-H23 -4°, 6.5
4: O1-N2-C4-N5 -4°; N5-C6-C7-S8 -70°; C6-C7-S8-B9 168°; C7-S8-B9-O10 174°; S8-B9-O10-H23 -3°, 13.0
5: O1-N2-C4-N5 -1°; N5-C6-C7-S8 62°; C6-C7-S8-B9 -88°; C7-S8-B9-O10 -11°; S8-B9-O10-H23 177°, 14.9